# Electron affinities of radicals (computed, gas phase, 298.15 K, ±0.6 kcal/mol)

radical: anion; electron affinity (kcal/mol)
[CH2]S(=O)(=O)C(Cc1ccc(C#N)cc1)(OC)OC: [CH2-]S(=O)(=O)C(Cc1ccc(C#N)cc1)(OC)OC; 63.5
COC(Cc1ccc(Cl)cc1)([N]C(C)=O)OC: COC(Cc1ccc(Cl)cc1)([N-]C(C)=O)OC; 79.5
[CH2]C(=O)NC(Cc1ccc(Cl)cc1)(OC)OC: [CH2-]C(=O)NC(Cc1ccc(Cl)cc1)(OC)OC; 48.7
COC(Cc1ccc([NH])cc1)(OC)C(F)(F)F: COC(Cc1ccc([NH-])cc1)(OC)C(F)(F)F; 42.3
COC(Cc1ccc([NH])cc1)OC: COC(Cc1ccc([NH-])cc1)OC; 39.0
[CH2]C(=O)OC(Cc1ccco1)(OC)OC: [CH2-]C(=O)OC(Cc1ccco1)(OC)OC; 49.2